**Reaction energies, computed (isolated molecules, 298.15 K, ±0.7 kcal/mol)**

reaction: type, heat of reaction (kcal/mol), Gibbs energy of reaction (kcal/mol), log10 K
Nc1ccccc1F + O[N+](=O)[O-] (nitric acid) = Nc1cc([N+](=O)[O-])ccc1F + O (water): nitration of the aromatic ring with nitric acid, -30.6, -29.3, 21.5